# Enthalpies of isomers, computed (isolated molecules, 298.15 K)

## C8H13N5O (±0.2 kcal/mol)

| isomer | enthalpy above the lowest of these (kcal/mol) |
| --- | --- |
| CC(=O)N[C@@H]1C[C@H]1NCc1nnc[nH]1 | 0.0 |
| CC(=O)N[C@@H]1C[C@@H]1NCc1nnc[nH]1 | 4.8 |

## C9H8N2O (±0.5 kcal/mol)

| isomer | enthalpy above the lowest of these (kcal/mol) |
| --- | --- |
| NC(=O)c1c[nH]c2ccccc12 | 0.0 |
| CC(=O)c1nc2ccccc2[nH]1 | 6.3 |
| Oc1nc(-c2ccccc2)c[nH]1 | 13.0 |
| C=Cc1nc2ccc(O)cc2[nH]1 | 21.6 |
| N#CCC(=O)c1cccc(N)c1 | 23.8 |
| COc1cc2ccncc2cn1 | 26.1 |
| COc1cccc2nccnc12 | 34.3 |
| C=Cc1cc(C#N)cc(OC)n1 | 42.0 |
| c1ccc(Oc2cc[nH]n2)cc1 | 42.9 |
| C#Cc1cccc(NC(C)=O)n1 | 44.9 |
| C#Cc1ncccc1NC(C)=O | 49.3 |
| ONc1ccc2ccncc2c1 | 53.2 |

## C10H21BFNO5Si (±0.3 kcal/mol)

| isomer | enthalpy above the lowest of these (kcal/mol) |
| --- | --- |
| C[Si](C)(CF)[C@@H]1C[C@](CN)(C(=O)O)C[C@H](B(O)O)O1 | 0.0 |
| C[Si](C)(CF)[C@@H]1C[C@@](CN)(C(=O)O)C[C@H](B(O)O)O1 | 0.3 |
| C[Si](C)(CF)[C@@H]1C[C@](CN)(C(=O)O)C[C@@H](B(O)O)O1 | 1.2 |
| C[Si](C)(CF)[C@@H]1C[C@@](CN)(C(=O)O)C[C@@H](B(O)O)O1 | 3.6 |

## C12H18O2 (±0.2 kcal/mol)

| isomer | enthalpy above the lowest of these (kcal/mol) |
| --- | --- |
| C=C[C@@H](OC/C=C/CC(C)=O)C1CC1 | 0.0 |
| C=C[C@@H](OC/C=C\CC(C)=O)C1CC1 | 1.0 |

## C4H7BrO2S (±0.4 kcal/mol)

| isomer | enthalpy above the lowest of these (kcal/mol) |
| --- | --- |
| CSC[C@@H](Br)C(=O)O | 0.0 |
| C[S@@](=O)[C@@H](Br)CC=O | 34.8 |
| C[S@@](=O)C[C@H](Br)C=O | 35.1 |
| C=CS(=O)(=O)CCBr | 35.3 |

## C11H19N (±0.2 kcal/mol)

| isomer | enthalpy above the lowest of these (kcal/mol) |
| --- | --- |
| NC[C@@H]1CCC=C[C@H]1C1CCC1 | 0.0 |
| NC[C@@H]1CCC=C[C@@H]1C1CCC1 | 0.9 |